Calculated conformers of C=C(/C=C\c1ccc(C#N)cc1)CCO (gas phase, atoms numbered as in the SMILES, hydrogens last, ±0.004 eV):

conformer: shape | relative energy (eV)
1: C1-C2-C3-C4 47°; C3-C4-C5-C6 54°; C1-C2-C13-C14 -100°; C2-C13-C14-O15 65°; C13-C14-O15-H28 -42° | 0.000
2: C1-C2-C3-C4 167°; C3-C4-C5-C6 115°; C1-C2-C13-C14 110°; C2-C13-C14-O15 172°; C13-C14-O15-H28 -69° | 0.047
3: C1-C2-C3-C4 -48°; C3-C4-C5-C6 142°; C1-C2-C13-C14 113°; C2-C13-C14-O15 68°; C13-C14-O15-H28 -60° | 0.048
4: C1-C2-C3-C4 46°; C3-C4-C5-C6 42°; C1-C2-C13-C14 -115°; C2-C13-C14-O15 -176°; C13-C14-O15-H28 -179° | 0.066
5: C1-C2-C3-C4 46°; C3-C4-C5-C6 -140°; C1-C2-C13-C14 -112°; C2-C13-C14-O15 -174°; C13-C14-O15-H28 -64° | 0.072